## Geometry and vibrations, calculated (isolated molecules, Å, at the energy minimum)

### CC(=O)Oc1nc(S(C)(=O)=O)c[nH]1, C6H8N2O4S

Frequencies (harmonic, cm-1): 40, 45, 73, 95, 103, 121, 199, 214, 264, 275, 313, 354, 374, 415, 467, 511, 567, 588, 628, 642, 690, 722, 762, 783, 806, 933, 966, 978, 991, 1023, 1063, 1074, 1103, 1171, 1222, 1267, 1295, 1351, 1363, 1381, 1416, 1458, 1466, 1479, 1485, 1489, 1567, 1592, 1809, 3062, 3070, 3146, 3169, 3179, 3190, 3300, 3634
Zero-point energy: 4.137 eV
Entropy at 298.15 K (vibrations below 60 cm^-1 counted as 60): 476.1 J/(mol K)
Rotational constants (GHz): 2.228, 0.328, 0.305

21
CC(=O)Oc1nc(S(C)(=O)=O)c[nH]1
H 2.276 0.784 0.232
H -3.039 -0.861 -3.513
N -0.805 0.079 -0.033
H 1.031 -1.719 3.959
H 0.590 -0.102 4.484
N 1.343 0.653 -0.120
C 1.573 -0.178 2.607
O 2.603 0.237 2.147
C 0.318 0.154 0.616
O 0.404 -0.250 1.912
O -0.926 1.110 -3.729
C 1.368 -0.685 3.996
S -1.663 0.735 -2.558
H -2.674 -1.236 -1.802
C -2.262 -0.911 -2.753
H 1.411 1.325 -2.172
C -0.484 0.565 -1.282
O -2.748 1.543 -2.097
H 2.299 -0.610 4.545
C 0.831 0.919 -1.366
H -1.446 -1.550 -3.075

### C=CC/C(=N\C)c1ccc(N)cc1, C11H14N2

Frequencies (harmonic, cm-1): 41, 60, 87, 113, 123, 150, 180, 230, 294, 322, 335, 344, 387, 416, 445, 477, 525, 558, 586, 612, 647, 672, 734, 784, 826, 837, 856, 911, 942, 950, 958, 990, 1016, 1023, 1035, 1068, 1092, 1099, 1114, 1146, 1160, 1198, 1209, 1310, 1323, 1324, 1331, 1358, 1370, 1432, 1453, 1466, 1485, 1506, 1522, 1559, 1626, 1654, 1670, 1683, 1690, 3009, 3047, 3074, 3081, 3126, 3142, 3153, 3171, 3173, 3198, 3212, 3238, 3569, 3673
Zero-point energy: 6.211 eV
Entropy at 298.15 K (vibrations below 60 cm^-1 counted as 60): 470.5 J/(mol K)
Rotational constants (GHz): 1.631, 0.462, 0.390

27
C=CC/C(=N\C)c1ccc(N)cc1
H 0.160 -3.653 -0.997
C -0.248 -1.549 -1.499
C -1.320 1.826 2.303
C -1.041 -0.177 0.985
H -2.058 1.902 4.192
N 1.137 0.461 -1.857
C 1.642 -2.479 -0.112
C 0.252 -0.159 -1.173
C -0.307 0.516 0.021
N -1.872 2.491 3.397
H 0.970 -0.264 -3.830
C 1.705 -0.194 -3.024
C -0.588 2.530 1.339
H -0.419 3.591 1.471
C 0.541 -2.650 -0.841
H 2.066 -1.201 -2.802
H 2.154 -3.324 0.324
H 0.485 2.426 -0.513
H -1.387 3.330 3.664
H -0.225 -1.699 -2.580
C -0.088 1.883 0.225
C -1.539 0.463 2.111
H -2.104 -0.097 2.845
H 2.539 0.400 -3.386
H 2.055 -1.495 0.068
H -1.213 -1.239 0.878
H -1.296 -1.639 -1.208

### CC[C@@H](O)/C=C/C(=O)[N+](=O)[O-], C6H9NO4

Frequencies (harmonic, cm-1): 17, 31, 78, 86, 130, 142, 221, 246, 280, 284, 300, 369, 429, 453, 479, 543, 630, 751, 781, 812, 852, 888, 908, 966, 1017, 1027, 1078, 1086, 1101, 1182, 1259, 1293, 1302, 1328, 1335, 1360, 1393, 1413, 1420, 1485, 1505, 1517, 1625, 1680, 1856, 2985, 3044, 3046, 3090, 3119, 3142, 3162, 3256, 3839
Zero-point energy: 4.192 eV
Entropy at 298.15 K (vibrations below 60 cm^-1 counted as 60): 455.1 J/(mol K)
Rotational constants (GHz): 2.879, 0.436, 0.397

20
CC[C@@H](O)/C=C/C(=O)[N+](=O)[O-]
H 1.318 -1.570 0.204
H 0.020 1.267 -1.496
H 2.394 -2.344 2.330
H 2.821 -0.664 1.997
H -1.695 -0.445 0.387
O -2.786 1.126 -4.130
C -0.822 0.710 -1.123
H 0.104 -1.954 1.415
C -2.012 0.580 -1.962
C 0.340 0.132 1.020
H 1.601 -1.042 3.214
H 1.098 1.891 0.659
C -0.818 0.112 0.074
O -0.914 2.037 -3.498
C 0.919 -1.269 1.174
O 1.387 0.979 0.587
H -0.031 0.458 2.001
N -1.892 1.319 -3.337
O -3.031 0.011 -1.757
C 2.000 -1.333 2.242

### CC[C@@H](O)/C=C\C(=O)[N+](=O)[O-], C6H9NO4

Frequencies (harmonic, cm-1): 2, 32, 53, 102, 150, 169, 226, 246, 270, 282, 358, 379, 425, 458, 496, 530, 578, 733, 783, 794, 832, 856, 913, 1003, 1021, 1045, 1062, 1083, 1112, 1149, 1231, 1263, 1315, 1335, 1359, 1374, 1407, 1416, 1436, 1481, 1505, 1516, 1626, 1659, 1843, 3044, 3046, 3058, 3096, 3121, 3140, 3164, 3248, 3849
Zero-point energy: 4.195 eV
Entropy at 298.15 K (vibrations below 60 cm^-1 counted as 60): 451.9 J/(mol K)
Rotational constants (GHz): 2.436, 0.526, 0.463

20
CC[C@@H](O)/C=C\C(=O)[N+](=O)[O-]
C -0.875 0.107 -1.025
H -2.240 1.634 0.692
C -0.086 -2.091 -0.303
C -0.509 0.862 0.217
H 1.332 1.435 2.220
N -0.250 -3.612 -0.649
H 0.669 2.954 1.612
H 1.577 0.600 -0.125
O -1.397 1.964 0.378
O 0.275 -4.391 0.114
H 2.347 2.521 1.275
H -1.335 0.716 -1.796
O -0.893 -3.890 -1.651
H -1.034 -1.639 -2.205
C 1.338 2.129 1.379
C 0.902 1.425 0.103
O 0.509 -1.843 0.695
H -0.552 0.207 1.089
H 0.925 2.115 -0.743
C -0.704 -1.202 -1.278

### CS(=O)(=O)C[C@@H](C=O)S(C)(=O)=O, C5H10O5S2

Frequencies (harmonic, cm-1): 38, 49, 70, 89, 131, 175, 185, 197, 216, 225, 248, 294, 313, 336, 369, 418, 480, 490, 502, 544, 588, 693, 759, 792, 797, 858, 962, 972, 980, 986, 1005, 1042, 1094, 1171, 1180, 1191, 1202, 1288, 1337, 1356, 1360, 1376, 1381, 1419, 1456, 1459, 1462, 1463, 1467, 1775, 3006, 3062, 3065, 3068, 3092, 3138, 3169, 3171, 3178, 3186
Zero-point energy: 4.425 eV
Entropy at 298.15 K (vibrations below 60 cm^-1 counted as 60): 489.4 J/(mol K)
Rotational constants (GHz): 1.311, 0.468, 0.408

22
CS(=O)(=O)C[C@@H](C=O)S(C)(=O)=O
O 1.007 1.074 2.295
H 1.070 1.995 -0.290
H 1.540 -2.392 2.495
C 1.824 -1.365 2.708
O -0.693 -0.709 2.600
H 2.777 -1.107 2.256
H 0.339 -1.626 0.170
S 0.577 -0.281 2.095
H -1.853 1.725 -2.481
S -0.608 -0.220 -2.015
C 0.595 -0.581 0.341
H -1.408 0.240 0.164
H 1.600 -0.377 -0.030
C -2.015 0.659 -2.601
O 0.559 0.233 -2.717
H -2.098 0.392 -3.653
O -0.817 2.689 -0.447
H -2.890 0.324 -2.051
C -0.011 1.802 -0.336
C -0.429 0.338 -0.308
H 1.857 -1.196 3.782
O -0.922 -1.617 -1.977

### COC(=O)c1ccnn1[P@@](C)CNC(C)=O, C9H14N3O3P

Frequencies (harmonic, cm-1): 24, 44, 58, 65, 67, 91, 96, 118, 126, 155, 177, 181, 209, 238, 258, 287, 314, 328, 373, 383, 455, 496, 532, 571, 613, 639, 664, 678, 692, 732, 775, 787, 816, 831, 900, 905, 914, 943, 976, 987, 1014, 1055, 1060, 1090, 1134, 1163, 1185, 1192, 1225, 1249, 1275, 1293, 1318, 1334, 1367, 1383, 1406, 1434, 1456, 1472, 1475, 1480, 1489, 1494, 1496, 1508, 1543, 1576, 1735, 1787, 3039, 3056, 3058, 3068, 3116, 3130, 3138, 3146, 3151, 3154, 3184, 3253, 3282, 3625
Zero-point energy: 6.421 eV
Entropy at 298.15 K (vibrations below 60 cm^-1 counted as 60): 571.5 J/(mol K)
Rotational constants (GHz): 0.927, 0.285, 0.236

30
COC(=O)c1ccnn1[P@@](C)CNC(C)=O
H -3.969 -3.388 1.049
H 0.051 -1.201 1.307
H -2.416 2.964 0.514
C -0.222 3.225 0.155
O 2.779 1.251 -0.338
H -3.454 -1.831 1.718
H -2.419 -0.668 0.108
C 2.117 2.414 -0.406
H -1.558 -0.589 -2.170
N -1.341 1.278 -0.068
H -2.633 -3.337 2.191
C -2.138 -2.707 0.224
C 0.665 2.243 -0.231
C 0.869 -1.331 0.600
C -1.453 2.567 0.243
P 0.534 -0.489 -0.983
O 2.645 3.485 -0.559
H 0.994 -2.395 0.396
N -0.034 1.075 -0.360
N -2.034 -1.480 -0.346
C -1.103 -1.226 -1.413
H 4.396 1.823 -1.506
C -3.110 -2.803 1.373
H -0.862 -2.185 -1.873
H 1.788 -0.932 1.022
C 4.194 1.359 -0.544
H 0.018 4.255 0.348
O -1.511 -3.676 -0.178
H 4.568 0.342 -0.520
H 4.641 1.957 0.245